Calculated positions (Å) and forces (eV/Å, ±0.009), distorted molecules. Atoms in the order of the SMILES, hydrogens last

CN(C)[C@H]1C=C[C@@H](C2CCC2)C=C1

Energy above the relaxed shape: 0.530 eV

C1: at (2.491, -3.028, -0.986); force (0.127, -0.762, -0.375)
N2: at (1.357, -2.577, -0.188); force (0.228, 0.297, -0.854)
C3: at (1.832, -1.682, 0.857); force (-1.652, -2.459, 1.132)
C4: at (0.301, -1.926, -1.055); force (1.214, -2.330, -0.214)
C5: at (-0.929, -1.853, -0.262); force (-1.049, 1.769, -0.054)
C6: at (-1.589, -0.691, -0.075); force (-0.368, -0.756, 0.664)
C7: at (-1.133, 0.647, -0.579); force (0.048, -1.265, 1.096)
C8: at (-0.867, 1.571, 0.581); force (-0.457, 1.256, 1.051)
C9: at (-0.621, 3.091, 0.304); force (-1.297, -0.911, -0.695)
C10: at (-1.428, 3.453, 1.531); force (0.433, -1.198, 1.360)
C11: at (-2.070, 2.034, 1.500); force (0.070, 0.855, -2.940)
C12: at (0.049, 0.501, -1.414); force (1.994, -0.389, -1.355)
C13: at (0.726, -0.654, -1.640); force (-1.120, 1.987, 0.172)
H14: at (3.194, -3.593, -0.362); force (-0.318, -0.011, 0.030)
H15: at (3.103, -2.243, -1.437); force (-0.098, 0.440, -0.059)
H16: at (2.174, -3.692, -1.819); force (-0.011, 0.357, 0.611)
H17: at (0.961, -1.413, 1.454); force (0.121, 0.524, -0.080)
H18: at (2.440, -2.282, 1.522); force (0.363, -0.107, 0.160)
H19: at (2.389, -0.878, 0.528); force (1.033, 2.007, -0.790)
H20: at (0.187, -2.695, -1.866); force (-0.118, 0.622, 0.486)
H21: at (-1.310, -2.754, 0.157); force (-0.120, -0.577, 0.255)
H22: at (-2.499, -0.691, 0.552); force (0.486, -0.017, -0.410)
H23: at (-1.915, 1.059, -1.162); force (-1.012, 0.680, -0.652)
H24: at (-0.068, 1.183, 1.230); force (-0.110, -0.004, -0.304)
H25: at (0.375, 3.378, 0.269); force (1.862, 0.706, -0.075)
H26: at (-1.116, 3.423, -0.617); force (0.016, -0.186, 0.113)
H27: at (-0.788, 3.498, 2.427); force (-0.088, 0.178, -0.334)
H28: at (-2.051, 4.317, 1.522); force (-0.533, 0.527, -0.123)
H29: at (-2.992, 2.043, 0.879); force (0.404, -0.016, 0.395)
H30: at (-2.238, 1.488, 2.364); force (-0.309, -0.800, 1.789)
H31: at (0.421, 1.413, -1.901); force (-0.109, -0.305, 0.206)
H32: at (1.580, -0.621, -2.285); force (0.369, -0.117, -0.209)

C[Si](C)(C)Cc1cccc(C=O)c1

Energy above the relaxed shape: 2.209 eV

C1: at (0.151, 0.346, 2.625); force (-1.236, 3.730, -1.355)
Si2: at (1.171, -0.572, 1.430); force (1.029, 0.999, 0.175)
C3: at (2.832, -0.904, 2.201); force (0.348, 4.801, -3.219)
C4: at (0.428, -2.147, 1.056); force (-3.267, -1.203, -1.862)
C5: at (1.396, 0.503, -0.123); force (0.279, -2.266, -0.686)
C6: at (0.145, 0.793, -0.819); force (-2.965, 0.701, -1.200)
C7: at (-0.671, 1.907, -0.506); force (0.763, 1.176, 1.591)
C8: at (-1.937, 2.158, -1.091); force (2.253, -2.545, -1.999)
C9: at (-2.361, 1.296, -2.188); force (-0.322, 4.607, 4.724)
C10: at (-1.632, 0.238, -2.349); force (-1.260, -4.771, -5.009)
C11: at (-2.152, -0.807, -3.407); force (-2.703, 2.599, 1.084)
O12: at (-1.635, -1.822, -3.696); force (1.274, -1.648, -0.532)
C13: at (-0.469, -0.012, -1.797); force (6.358, -2.686, 2.275)
H14: at (0.027, -0.021, 3.581); force (-0.242, -1.338, 1.941)
H15: at (0.517, 1.414, 2.839); force (-0.023, -1.350, -0.527)
H16: at (-0.880, 0.581, 2.221); force (0.893, -0.551, 0.301)
H17: at (3.465, -1.347, 1.476); force (0.734, -0.658, -0.564)
H18: at (3.284, 0.143, 2.397); force (-0.541, -1.640, -0.007)
H19: at (2.787, -1.431, 3.038); force (-0.104, -2.271, 3.664)
H20: at (0.979, -2.736, 0.326); force (0.257, -0.114, 0.104)
H21: at (-0.645, -2.034, 0.534); force (2.129, -0.145, 1.272)
H22: at (0.288, -2.732, 1.966); force (-0.027, -0.083, -0.067)
H23: at (1.885, 1.382, 0.145); force (0.875, 1.640, 0.564)
H24: at (2.081, -0.044, -0.810); force (-0.327, 0.231, 0.403)
H25: at (-0.176, 2.580, 0.297); force (-1.458, -0.737, -1.331)
H26: at (-2.458, 3.009, -0.869); force (-1.233, 1.920, 0.691)
H27: at (-3.287, 1.425, -2.616); force (-1.837, 0.351, -1.123)
H28: at (-3.252, -0.572, -3.827); force (1.901, -0.013, 0.653)
H29: at (0.172, -0.935, -2.064); force (-1.547, 1.265, 0.041)

OCCC1COOC1

Energy above the relaxed shape: 5.953 eV

O1: at (1.736, 1.541, -0.352); force (7.522, 6.962, 11.508)
C2: at (1.197, 0.907, -1.242); force (-0.041, -6.894, -7.710)
C3: at (-0.166, 0.358, -0.947); force (0.542, 3.675, -9.466)
C4: at (-0.075, -0.563, -0.028); force (-2.570, -9.726, 9.331)
C5: at (-1.416, -1.408, 0.331); force (-4.805, 11.379, -1.846)
O6: at (-2.172, -0.815, 1.680); force (3.568, -0.795, -2.762)
O7: at (-0.869, -0.619, 2.332); force (-0.118, -1.577, 1.651)
C8: at (0.023, -0.096, 1.400); force (2.532, 4.120, 2.912)
H9: at (2.755, 1.843, -0.386); force (-3.992, -1.508, -0.509)
H10: at (1.227, 1.563, -1.999); force (-1.357, 1.721, -4.427)
H11: at (1.895, 0.106, -1.573); force (-0.581, -0.637, -0.259)
H12: at (-0.606, -0.109, -1.936); force (1.066, 1.067, 1.504)
H13: at (-0.580, 1.300, -0.891); force (-2.571, 1.488, 1.518)
H14: at (0.599, -1.470, -0.181); force (-0.133, 1.678, -0.324)
H15: at (-2.312, -0.978, -0.282); force (1.749, -1.328, 0.057)
H16: at (-1.487, -2.330, 0.427); force (0.274, -8.286, 0.942)
H17: at (-0.182, 1.028, 1.553); force (0.618, -1.193, -1.324)
H18: at (1.069, -0.216, 1.891); force (-1.704, -0.145, -0.792)

C=CC[C@@](O)(C#N)C=O

Energy above the relaxed shape: 1.525 eV

C1: at (2.391, -0.054, 0.643); force (-0.008, 0.000, -0.020)
C2: at (1.490, 0.055, -0.332); force (0.043, 0.016, 0.002)
C3: at (0.281, -0.819, -0.438); force (0.051, 0.096, 0.318)
C4: at (-1.014, 0.008, -0.375); force (-0.200, 0.133, -2.453)
O5: at (-1.095, 0.871, -1.466); force (-0.021, 0.085, -1.498)
C6: at (-2.174, -0.913, -0.335); force (-0.003, 0.101, 0.268)
N7: at (-3.063, -1.649, -0.256); force (0.029, 0.009, -0.062)
C8: at (-1.075, 0.927, 0.741); force (1.928, -12.729, 6.909)
O9: at (-1.203, 2.006, 0.905); force (-1.437, 11.266, -0.617)
H10: at (2.297, -0.805, 1.417); force (-0.011, 0.005, 0.005)
H11: at (3.251, 0.599, 0.688); force (-0.008, -0.004, -0.008)
H12: at (1.607, 0.812, -1.097); force (0.006, 0.001, -0.009)
H13: at (0.262, -1.351, -1.391); force (-0.100, 0.064, 0.004)
H14: at (0.270, -1.563, 0.359); force (-0.017, 0.042, 0.006)
H15: at (-1.310, 1.744, -1.107); force (-0.015, -0.019, -0.351)
H16: at (-0.938, 0.245, 1.862); force (-0.236, 0.932, -2.496)

C#CCc1ccc(P(C)C)o1

Energy above the relaxed shape: 5.255 eV

C1: at (3.923, -0.564, -2.622); force (6.697, -0.617, -0.939)
C2: at (2.785, -0.487, -2.385); force (-1.482, 0.082, 0.447)
C3: at (1.415, -0.417, -2.141); force (2.011, 6.367, 5.816)
C4: at (1.178, -0.016, -0.608); force (-3.128, -2.829, -2.672)
C5: at (1.928, -0.069, 0.492); force (0.398, -0.293, -3.035)
C6: at (1.079, -0.120, 1.515); force (2.624, 2.323, 9.429)
C7: at (-0.108, 0.156, 1.172); force (-7.565, -1.650, -2.893)
P8: at (-1.782, 0.280, 1.914); force (1.328, 1.779, 1.771)
C9: at (-2.417, 1.579, 0.805); force (-0.238, 5.463, 14.863)
C10: at (-2.679, -1.130, 1.361); force (-0.723, 2.962, -6.897)
O11: at (-0.236, -0.047, -0.190); force (3.230, 1.432, -1.370)
H12: at (5.039, -0.683, -2.753); force (-2.243, 0.294, 0.141)
H13: at (1.098, 0.484, -2.539); force (-1.154, 1.406, -1.796)
H14: at (1.012, -1.193, -2.505); force (-3.879, -5.638, -1.987)
H15: at (2.929, -0.114, 0.478); force (3.310, -0.218, 0.076)
H16: at (1.236, 0.205, 2.625); force (0.548, -1.293, -1.894)
H17: at (-3.408, 1.814, 1.200); force (-0.611, -0.754, -0.327)
H18: at (-2.045, 2.619, 1.187); force (0.470, -1.881, -1.526)
H19: at (-2.446, 1.340, -0.038); force (0.005, -2.891, -13.107)
H20: at (-3.716, -1.020, 1.500); force (-1.241, 0.234, 0.623)
H21: at (-2.351, -1.997, 1.666); force (1.732, -4.489, 1.986)
H22: at (-2.611, -1.216, 0.083); force (-0.085, 0.209, 3.295)

COCc1cc(C(F)(F)F)on1

Energy above the relaxed shape: 5.875 eV

C1: at (-1.286, 1.479, -1.972); force (5.693, 4.551, -6.123)
O2: at (-1.768, 1.434, -0.831); force (-5.096, 1.356, 8.292)
C3: at (-2.025, 0.153, -0.297); force (-4.571, 2.531, 0.296)
C4: at (-0.792, -0.332, 0.025); force (8.126, -7.300, 1.639)
C5: at (0.440, 0.157, 1.061); force (-3.129, -4.924, -5.560)
C6: at (1.353, -0.835, 0.916); force (-3.859, 1.080, -2.133)
C7: at (2.712, -0.975, 1.517); force (-14.728, 0.367, 11.171)
F8: at (3.515, -1.136, 0.785); force (14.961, -0.699, -12.484)
F9: at (2.636, -2.133, 2.217); force (-0.146, -0.748, 1.849)
F10: at (2.826, 0.038, 2.411); force (0.899, -0.101, -0.368)
O11: at (0.902, -1.779, -0.038); force (1.386, -0.623, 0.909)
N12: at (-0.417, -1.637, -0.531); force (0.845, 6.299, 3.168)
H13: at (-0.187, 1.207, -1.831); force (-0.878, -0.545, -1.821)
H14: at (-1.924, 1.080, -2.727); force (0.152, -0.992, -1.097)
H15: at (-1.157, 2.685, -2.281); force (-0.487, -2.878, 0.611)
H16: at (-2.568, -0.394, -1.109); force (0.301, -0.256, 1.115)
H17: at (-2.641, 0.315, 0.691); force (0.658, -0.288, -2.122)
H18: at (0.168, 0.872, 1.688); force (-0.131, 3.172, 2.658)

CC#CCOS(C)(=O)=O

Energy above the relaxed shape: 2.215 eV

C1: at (1.251, 0.494, -3.773); force (3.532, 4.665, 4.397)
C2: at (1.040, 0.605, -2.264); force (0.499, -0.289, -1.557)
C3: at (0.897, 0.628, -1.065); force (0.316, -0.213, -4.162)
C4: at (0.793, 0.676, 0.279); force (-3.397, 2.089, 4.448)
O5: at (-0.374, -0.218, 0.748); force (2.143, 0.022, -3.011)
S6: at (-0.596, -0.241, 2.232); force (-9.575, 8.000, -0.190)
C7: at (-2.037, -1.268, 2.236); force (5.179, -4.380, 0.741)
O8: at (0.434, -0.708, 2.940); force (6.182, -3.449, 3.839)
O9: at (-1.125, 1.131, 2.647); force (1.726, -3.580, -1.210)
H10: at (2.244, 0.210, -4.010); force (0.907, -0.843, 0.140)
H11: at (0.598, -0.115, -4.121); force (-4.230, -3.770, -2.610)
H12: at (1.226, 1.491, -4.192); force (-0.710, 0.185, -0.182)
H13: at (1.662, 0.517, 0.819); force (1.673, -1.388, 0.954)
H14: at (0.480, 1.668, 0.726); force (0.060, -0.671, -1.001)
H15: at (-1.571, -2.270, 1.759); force (-1.176, 1.829, 1.149)
H16: at (-2.758, -1.000, 1.590); force (-2.588, 1.524, -1.644)
H17: at (-2.232, -1.499, 3.277); force (-0.542, 0.270, -0.105)

O=C(OC(F)(F)F)C(=O)c1ccco1

Energy above the relaxed shape: 7.468 eV

O1: at (0.200, -1.322, 1.067); force (-0.518, -1.088, 0.321)
C2: at (-0.747, -0.886, 0.551); force (-2.944, 3.111, -1.214)
O3: at (-2.261, -1.169, 0.706); force (5.246, 3.825, -3.760)
C4: at (-2.506, -2.262, 1.233); force (-0.479, -4.656, 3.935)
F5: at (-1.855, -3.442, 0.771); force (-1.412, 2.495, 0.303)
F6: at (-3.802, -2.373, 1.189); force (-1.221, -1.629, -0.255)
F7: at (-2.170, -2.184, 2.548); force (0.197, -0.880, 0.135)
C8: at (-0.795, 0.449, -0.351); force (3.086, 0.526, -0.834)
O9: at (-1.708, 1.083, -0.797); force (-1.071, -0.963, 0.725)
C10: at (0.608, 0.929, -0.661); force (1.946, -3.261, 2.426)
C11: at (2.003, 0.382, -0.243); force (-10.154, 32.449, -21.757)
C12: at (2.672, 1.379, -0.828); force (9.158, -0.537, 0.836)
C13: at (2.085, 2.300, -1.522); force (-3.713, 1.745, -0.275)
O14: at (0.722, 2.037, -1.347); force (0.144, 1.154, -1.230)
H15: at (2.048, -0.228, 0.159); force (3.459, -31.225, 20.712)
H16: at (3.796, 1.525, -0.777); force (-1.228, -0.630, 0.084)
H17: at (2.429, 3.256, -1.900); force (-0.495, -0.438, -0.154)